## Conformers, computed (gas phase, atoms numbered as in the SMILES, hydrogens last, machine-learned potential, ±0.4 kJ/mol)

### COC(=O)[C@@]12CCCCC[C@H]1NCC2

| conformer | shape | ΔE (kJ/mol) |
| --- | --- | --- |
| 1 | C1-O2-C3-O4 0°; O2-C3-C5-C6 22° | 0.00 |
| 2 | C1-O2-C3-O4 1°; O2-C3-C5-C6 31° | 2.98 |
| 3 | C1-O2-C3-O4 0°; O2-C3-C5-C6 30° | 3.01 |
| 4 | C1-O2-C3-O4 0°; O2-C3-C5-C6 116° | 14.40 |

### CCC1(Br)CCCCC1

| conformer | shape | ΔE (kJ/mol) |
| --- | --- | --- |
| 1 | C1-C2-C3-Br4 -66°; C2 on C3 equatorial; Br4 on C3 axial | 0.00 |
| 2 | C1-C2-C3-Br4 180°; C2 on C3 equatorial; Br4 on C3 axial | 3.78 |
| 3 | C1-C2-C3-Br4 68°; C2 on C3 axial; Br4 on C3 equatorial | 4.52 |
| 4 | C1-C2-C3-Br4 -67° | 24.35 |
| 5 | C1-C2-C3-Br4 -180°; C2 on C3 axial; Br4 on C3 equatorial | 24.86 |